A relaxed molecule: calculated positions (Å); atoms in the order of the SMILES, hydrogens last

atom x y z
C1 -3.706 0.473 2.251
C2 -2.558 0.318 1.575
C3 -2.460 0.585 0.156
C4 -1.341 0.453 -0.584
C5 -1.428 0.776 -2.046
O6 -2.480 1.131 -2.547
C7 -0.189 0.651 -2.862
C8 -0.213 0.918 -4.169
C9 -0.053 0.008 0.007
C10 0.287 -1.345 0.031
C11 1.492 -1.763 0.580
C12 2.371 -0.823 1.106
C13 3.649 -1.281 1.743
F14 4.148 -2.364 1.138
F15 3.467 -1.607 3.032
F16 4.592 -0.334 1.712
C17 2.047 0.528 1.092
C18 0.840 0.939 0.541
H19 -4.605 0.809 1.751
H20 -3.768 0.269 3.309
H21 -1.669 -0.019 2.093
H22 -3.354 0.918 -0.359
H23 0.723 0.340 -2.373
H24 -1.135 1.226 -4.642
H25 0.677 0.832 -4.775
H26 -0.399 -2.073 -0.382
H27 1.750 -2.812 0.594
H28 2.734 1.254 1.502
H29 0.583 1.990 0.525

Bonds of each atom but hydrogen, with their lengths:
C1: C2 1.341, H19 1.082, H20 1.079
C2: C1 1.341, C3 1.447, H21 1.083
C3: C2 1.447, C4 1.348, H22 1.084
C4: C3 1.348, C5 1.500, C9 1.485
C5: C4 1.500, O6 1.218, C7 1.489
O6: C5 1.218
C7: C5 1.489, C8 1.334, H23 1.081
C8: C7 1.334, H24 1.081, H25 1.080
C9: C4 1.485, C10 1.395, C18 1.396
C10: C9 1.395, C11 1.389, H26 1.082
C11: C10 1.389, C12 1.390, H27 1.080
C12: C11 1.390, C13 1.500, C17 1.389
C13: C12 1.500, F14 1.337, F15 1.342, F16 1.337
F14: C13 1.337
F15: C13 1.342
F16: C13 1.337
C17: C12 1.389, C18 1.389, H28 1.080
C18: C9 1.396, C17 1.389, H29 1.082

Double bonds: C1=C2, C3=C4, C5=O6, C7=C8
Aromatic bonds: C9:C10, C9:C18, C10:C11, C11:C12, C12:C17, C17:C18

C3=C4 E: C2 and C5 on opposite sides

SMILES: C=C/C=C(/C(=O)C=C)c1ccc(C(F)(F)F)cc1